Bond strengths (calculated, gas phase, 298.15 K, some bonds left out, from a machine-learned potential, ±2 kJ/mol)

**C=C(C(C)=O)c1nnc(SC)[nH]1**

| bond | radicals formed | bond dissociation enthalpy (kJ/mol) |
| --- | --- | --- |
| C-C | C=C([C]=O)c1nnc(SC)[nH]1 + [CH3] (methyl radical) | 363 |
| C-C | C=[C]C(C)=O + CSc1nn[c][nH]1 | 524 |
| C-S | C=C(C(C)=O)c1nn[c][nH]1 + C[S] | 392 |
| C-S | C=C(C(C)=O)c1nnc([S])[nH]1 + [CH3] (methyl radical) | 281 |
| C-H | [CH]=C(C(C)=O)c1nnc(SC)[nH]1 + [H] (hydrogen atom) | 470 |
| C-H | [CH2]C(=O)C(=C)c1nnc(SC)[nH]1 + [H] (hydrogen atom) | 405 |
| C-H | [CH2]Sc1nnc(C(=C)C(C)=O)[nH]1 + [H] (hydrogen atom) | 402 |
| N-H | C=C(C(C)=O)C1=NN=C(SC)[N]1 + [H] (hydrogen atom) | 396 |

**CC(=O)CC(O)Cl**

| bond | radicals formed | bond dissociation enthalpy (kJ/mol) |
| --- | --- | --- |
| C-C | [CH3] (methyl radical) + O=[C]CC(O)Cl | 365 |
| C-C | C[C]=O (acetyl radical) + [CH2]C(O)Cl | 358 |
| C-C | [CH2]C(C)=O + O[CH]Cl | 353 |
| C-O | CC(=O)C[CH]Cl + [OH] (hydroxyl radical) | 413 |
| C-Cl | CC(=O)C[CH]O + [Cl] (chlorine atom) | 348 |
| C-H | [CH2]C(=O)CC(O)Cl + [H] (hydrogen atom) | 403 |
| C-H | CC(=O)[CH]C(O)Cl + [H] (hydrogen atom) | 392 |
| C-H | CC(=O)C[C](O)Cl + [H] (hydrogen atom) | 400 |
| O-H | CC(=O)CC([O])Cl + [H] (hydrogen atom) | 452 |

**CSc1cc(C(F)(F)F)oc1N(C)C**

| bond | radicals formed | bond dissociation enthalpy (kJ/mol) |
| --- | --- | --- |
| C-S | [CH3] (methyl radical) + CN(C)c1oc(C(F)(F)F)cc1[S] | 244 |
| C-S | C[S] + CN(C)c1[c]cc(C(F)(F)F)o1 | 388 |
| C-C | CSc1c[c]oc1N(C)C + F[C](F)F | 486 |
| C-F | CSc1cc([C](F)F)oc1N(C)C + [F] (fluorine atom) | 496 |
| C-N | CSc1[c]oc(C(F)(F)F)c1 + C[N]C | 446 |
| C-N | C[N]c1oc(C(F)(F)F)cc1SC + [CH3] (methyl radical) | 248 |
| C-H | [CH2]Sc1cc(C(F)(F)F)oc1N(C)C + [H] (hydrogen atom) | 398 |
| C-H | CSc1[c]c(C(F)(F)F)oc1N(C)C + [H] (hydrogen atom) | 507 |
| C-H | [CH2]N(C)c1oc(C(F)(F)F)cc1SC + [H] (hydrogen atom) | 387 |

**CN(C)c1cc(S(C)(=O)=O)[nH]n1**

| bond | radicals formed | bond dissociation enthalpy (kJ/mol) |
| --- | --- | --- |
| C-N | [CH3] (methyl radical) + C[N]c1cc(S(C)(=O)=O)[nH]n1 | 305 |
| C-N | C[N]C + CS(=O)(=O)c1c[c]n[nH]1 | 431 |
| C-S | CN(C)c1c[c][nH]n1 + C[S](=O)=O | 366 |
| C-S | CN(C)c1cc([S](=O)=O)[nH]n1 + [CH3] (methyl radical) | 305 |
| C-H | [CH2]N(C)c1cc(S(C)(=O)=O)[nH]n1 + [H] (hydrogen atom) | 385 |
| C-H | CN(C)c1[c]c(S(C)(=O)=O)[nH]n1 + [H] (hydrogen atom) | 506 |
| C-H | [CH2]S(=O)(=O)c1cc(N(C)C)n[nH]1 + [H] (hydrogen atom) | 435 |
| N-H | CN(C)C1=N[N]C(S(C)(=O)=O)=C1 + [H] (hydrogen atom) | 372 |

**C=CC(OC=CN)C1CCC1**

| bond | radicals formed | bond dissociation enthalpy (kJ/mol) |
| --- | --- | --- |
| C-C | [CH]=C (vinyl radical) + NC=CO[CH]C1CCC1 | 404 |
| C-O | C=C[CH]C1CCC1 + NC=C[O] | 153 |
| C-O | C=CC([O])C1CCC1 + [CH]=CN | 420 |
| C-N | [CH]=COC(C=C)C1CCC1 + [NH2] (amino radical) | 424 |
| C-C | C=C[CH]OC=CN + [CH]1CCC1 | 309 |
| C-H | [CH]=CC(OC=CN)C1CCC1 + [H] (hydrogen atom) | 465 |
| C-H | C=[C]C(OC=CN)C1CCC1 + [H] (hydrogen atom) | 454 |
| C-H | C=C[C](OC=CN)C1CCC1 + [H] (hydrogen atom) | 345 |
| C-H | C=CC(O[C]=CN)C1CCC1 + [H] (hydrogen atom) | 464 |
| C-H | C=CC(OC=[C]N)C1CCC1 + [H] (hydrogen atom) | 449 |
| N-H | C=CC(OC=C[NH])C1CCC1 + [H] (hydrogen atom) | 349 |
| C-H | C=CC(OC=CN)[C]1CCC1 + [H] (hydrogen atom) | 418 |
| C-H | C=CC(OC=CN)C1[CH]CC1 + [H] (hydrogen atom) | 420 |
| C-H | C=CC(OC=CN)C1C[CH]C1 + [H] (hydrogen atom) | 418 |

**CSc1cccc(C#N)c1F**

| bond | radicals formed | bond dissociation enthalpy (kJ/mol) |
| --- | --- | --- |
| C-S | [CH3] (methyl radical) + N#Cc1cccc([S])c1F | 288 |
| C-S | C[S] + N#Cc1ccc[c]c1F | 367 |
| C-C | CSc1ccc[c]c1F + [C]#N | 557 |
| C-F | CSc1[c]c(C#N)ccc1 + [F] (fluorine atom) | 517 |
| C-H | [CH2]Sc1cccc(C#N)c1F + [H] (hydrogen atom) | 400 |
| C-H | CSc1[c]ccc(C#N)c1F + [H] (hydrogen atom) | 477 |
| C-H | CSc1c[c]cc(C#N)c1F + [H] (hydrogen atom) | 477 |
| C-H | CSc1cc[c]c(C#N)c1F + [H] (hydrogen atom) | 482 |

**O=C(CCO)NCBr**

| bond | radicals formed | bond dissociation enthalpy (kJ/mol) |
| --- | --- | --- |
| C-C | O=[C]NCBr + [CH2]CO | 385 |
| C-C | [CH2]C(=O)NCBr + [CH2]O | 358 |
| C-O | [CH2]CC(=O)NCBr + [OH] (hydroxyl radical) | 405 |
| C-N | O=[C]CCO + [NH]CBr | 409 |
| C-N | [NH]C(=O)CCO + [CH2]Br | 405 |
| C-Br | [CH2]NC(=O)CCO + [Br] (bromine atom) | 269 |
| C-H | O=C([CH]CO)NCBr + [H] (hydrogen atom) | 402 |
| C-H | O=C(C[CH]O)NCBr + [H] (hydrogen atom) | 403 |
| O-H | [O]CCC(=O)NCBr + [H] (hydrogen atom) | 446 |
| N-H | O=C(CCO)[N]CBr + [H] (hydrogen atom) | 456 |
| C-H | O=C(CCO)N[CH]Br + [H] (hydrogen atom) | 402 |

**CC(=O)COC(=O)c1cccc(CO)c1**

| bond | radicals formed | bond dissociation enthalpy (kJ/mol) |
| --- | --- | --- |
| C-C | [CH3] (methyl radical) + O=[C]COC(=O)c1cccc(CO)c1 | 358 |
| C-C | C[C]=O (acetyl radical) + [CH2]OC(=O)c1cccc(CO)c1 | 340 |
| C-O | [CH2]C(C)=O + [O]C(=O)c1cccc(CO)c1 | 343 |
| C-O | CC(=O)C[O] + O=[C]c1cccc(CO)c1 | 416 |
| C-C | CC(=O)CO[C]=O + OCc1c[c]ccc1 | 456 |
| C-C | CC(=O)COC(=O)c1c[c]ccc1 + [CH2]O | 416 |
| C-O | [CH2]c1cccc(C(=O)OCC(C)=O)c1 + [OH] (hydroxyl radical) | 342 |
| C-H | [CH2]C(=O)COC(=O)c1cccc(CO)c1 + [H] (hydrogen atom) | 404 |
| C-H | CC(=O)[CH]OC(=O)c1cccc(CO)c1 + [H] (hydrogen atom) | 377 |
| C-H | CC(=O)COC(=O)c1[c]ccc(CO)c1 + [H] (hydrogen atom) | 477 |
| C-H | CC(=O)COC(=O)c1c[c]cc(CO)c1 + [H] (hydrogen atom) | 472 |
| C-H | CC(=O)COC(=O)c1cc[c]c(CO)c1 + [H] (hydrogen atom) | 475 |
| C-H | CC(=O)COC(=O)c1cccc([CH]O)c1 + [H] (hydrogen atom) | 354 |
| O-H | CC(=O)COC(=O)c1cccc(C[O])c1 + [H] (hydrogen atom) | 440 |
| C-H | CC(=O)COC(=O)c1[c]c(CO)ccc1 + [H] (hydrogen atom) | 476 |